**Acidities (calculated, gas phase, 298.15 K, machine-learned potential, ±0.7 kcal/mol)**

**CP(c1c(N)c(NN)nn1C(=O)OCC(N)=O)C(S)[N+](=O)[O-]**

ion formed	atom	deprotonation enthalpy (kcal/mol)
CP(c1c(N)c(NN)nn1C(=O)OCC(N)=O)C([S-])[N+](=O)[O-]	S	323.5
CP(c1c(N)c(NN)nn1C(=O)OCC(N)=O)[C-](S)[N+](=O)[O-]	C	325.2
CP(c1c(N)c([N-]N)nn1C(=O)OCC(N)=O)C(S)[N+](=O)[O-]	N	334.5
CP(c1c(N)c(NN)nn1C(=O)OCC([NH-])=O)C(S)[N+](=O)[O-]	N	337.2
CP(c1c([NH-])c(NN)nn1C(=O)OCC(N)=O)C(S)[N+](=O)[O-]	N	338.2
CP(c1c(N)c(N[NH-])nn1C(=O)OCC(N)=O)C(S)[N+](=O)[O-]	N	355.3
CP(c1c(N)c(NN)nn1C(=O)O[CH-]C(N)=O)C(S)[N+](=O)[O-]	C	363.0

**CP(c1ccc2nn[nH]c2c1)C(O)[Si](C)(C)C(Br)[N+](=O)[O-]**

ion formed	atom	deprotonation enthalpy (kcal/mol)
CP(c1ccc2nn[nH]c2c1)C(O)[Si](C)(C)[C-](Br)[N+](=O)[O-]	C	319.4
CP(c1ccc2nn[n-]c2c1)C(O)[Si](C)(C)C(Br)[N+](=O)[O-]	N	326.2